# Conformers of CO/C=C/C=C\C=C/OC(F)(F)F (calculated, gas phase, atoms numbered as in the SMILES, hydrogens last, machine-learned potential, ±0.1 kcal/mol)

{"conformer": "1", "shape": "C1-O2-C3-C4 0°; C3-C4-C5-C6 -180°; C5-C6-C7-C8 180°; C7-C8-O9-C10 180°; C8-O9-C10-F11 -180°", "energy_above_the_lowest_kcal_per_mol": 0.00}
{"conformer": "2", "shape": "C1-O2-C3-C4 -172°; C3-C4-C5-C6 -179°; C5-C6-C7-C8 179°; C7-C8-O9-C10 -179°; C8-O9-C10-F11 180°", "energy_above_the_lowest_kcal_per_mol": 1.86}
{"conformer": "3", "shape": "C1-O2-C3-C4 0°; C3-C4-C5-C6 179°; C5-C6-C7-C8 -49°; C7-C8-O9-C10 162°; C8-O9-C10-F11 -60°", "energy_above_the_lowest_kcal_per_mol": 2.66}
{"conformer": "4", "shape": "C1-O2-C3-C4 -1°; C3-C4-C5-C6 -42°; C5-C6-C7-C8 173°; C7-C8-O9-C10 177°; C8-O9-C10-F11 -180°", "energy_above_the_lowest_kcal_per_mol": 3.11}
{"conformer": "5", "shape": "C1-O2-C3-C4 0°; C3-C4-C5-C6 180°; C5-C6-C7-C8 180°; C7-C8-O9-C10 0°; C8-O9-C10-F11 -61°", "energy_above_the_lowest_kcal_per_mol": 5.52}